## Bonds broken and formed (calculated, gas phase, 298.15 K, bond dissociation enthalpies in kJ/mol, from a machine-learned potential, ±2 kJ/mol)

CSN1CCN(C(C)(C)C)CC1 + Cl -> CSN1CCN(C(C)(C)CCl)CC1 + [H][H]
Broken: C-H in CSN1CCN(C(C)(C)C)CC1 423.6, Cl-H in Cl 431.1
Formed: C-Cl in CSN1CCN(C(C)(C)CCl)CC1 340.8, H-H in [H][H] 435.4
ΔH = 854.7 - 776.2 = 78.5 kJ/mol

CC(=O)OCC(=O)Nc1cccc(C(C)=O)c1 + C -> COC(C)=O + CC(=O)Nc1cccc(C(C)=O)c1
Broken: O-C in CC(=O)OCC(=O)Nc1cccc(C(C)=O)c1 350.8, C-H in C 438.0
Formed: O-C in COC(C)=O 364.8, C-H in CC(=O)Nc1cccc(C(C)=O)c1 409.8
ΔH = 788.8 - 774.6 = 14.2 kJ/mol

O=[N+]([O-])c1ncc(C(F)(F)F)cn1 + N -> NC(F)(F)F + O=[N+]([O-])c1ncccn1
Broken: C-C in O=[N+]([O-])c1ncc(C(F)(F)F)cn1 455.8, N-H in N 448.6
Formed: C-N in NC(F)(F)F 436.3, C-H in O=[N+]([O-])c1ncccn1 484.3
ΔH = 904.4 - 920.6 = -16.2 kJ/mol

CC=CCC(=O)O + N -> CN + C=CCC(=O)O
Broken: C-C in CC=CCC(=O)O 426.6, N-H in N 448.6
Formed: C-N in CN 352.4, C-H in C=CCC(=O)O 465.7
ΔH = 875.2 - 818.1 = 57.1 kJ/mol